**Conformers (computed, isolated molecules, atoms numbered as in the SMILES, hydrogens last, ±0.4 kJ/mol)**

CC(C)/C=C/C=C\C=C\c1ccc(N)cc1

{"conformer": "1", "shape": "C1-C2-C4-C5 -121°; C4-C5-C6-C7 179°; C6-C7-C8-C9 -180°; C8-C9-C10-C11 -178°; C12-C13-N14-H32 157°", "energy_above_the_lowest_kj_per_mol": 0.00}
{"conformer": "2", "shape": "C1-C2-C4-C5 -124°; C4-C5-C6-C7 179°; C6-C7-C8-C9 -179°; C8-C9-C10-C11 -178°; C12-C13-N14-H32 27°", "energy_above_the_lowest_kj_per_mol": 0.92}
{"conformer": "3", "shape": "C1-C2-C4-C5 119°; C4-C5-C6-C7 -42°; C6-C7-C8-C9 175°; C8-C9-C10-C11 -180°; C12-C13-N14-H32 -26°", "energy_above_the_lowest_kj_per_mol": 11.64}
{"conformer": "4", "shape": "C1-C2-C4-C5 -116°; C4-C5-C6-C7 -40°; C6-C7-C8-C9 174°; C8-C9-C10-C11 -7°; C12-C13-N14-H32 157°", "energy_above_the_lowest_kj_per_mol": 11.74}

CC(C)/C=C/C=C/C=C/c1ccccc1

{"conformer": "1", "shape": "C1-C2-C4-C5 117°; C4-C5-C6-C7 178°; C6-C7-C8-C9 179°; C8-C9-C10-C11 -2°", "energy_above_the_lowest_kj_per_mol": 0.00}
{"conformer": "2", "shape": "C1-C2-C4-C5 1°; C4-C5-C6-C7 180°; C6-C7-C8-C9 179°; C8-C9-C10-C11 175°", "energy_above_the_lowest_kj_per_mol": 1.14}
{"conformer": "3", "shape": "C1-C2-C4-C5 -117°; C4-C5-C6-C7 -25°; C6-C7-C8-C9 -179°; C8-C9-C10-C11 -175°", "energy_above_the_lowest_kj_per_mol": 13.02}
{"conformer": "4", "shape": "C1-C2-C4-C5 119°; C4-C5-C6-C7 -31°; C6-C7-C8-C9 -30°; C8-C9-C10-C11 -12°", "energy_above_the_lowest_kj_per_mol": 26.40}

CC(C)/C=C/C=C\C=C\c1ccccc1

{"conformer": "1", "shape": "C1-C2-C4-C5 120°; C4-C5-C6-C7 -180°; C6-C7-C8-C9 -180°; C8-C9-C10-C11 175°", "energy_above_the_lowest_kj_per_mol": 0.00}
{"conformer": "2", "shape": "C1-C2-C4-C5 -123°; C4-C5-C6-C7 179°; C6-C7-C8-C9 -179°; C8-C9-C10-C11 -175°", "energy_above_the_lowest_kj_per_mol": 0.88}
{"conformer": "3", "shape": "C1-C2-C4-C5 120°; C4-C5-C6-C7 -41°; C6-C7-C8-C9 174°; C8-C9-C10-C11 -178°", "energy_above_the_lowest_kj_per_mol": 11.33}
{"conformer": "4", "shape": "C1-C2-C4-C5 122°; C4-C5-C6-C7 -41°; C6-C7-C8-C9 173°; C8-C9-C10-C11 -8°", "energy_above_the_lowest_kj_per_mol": 11.45}
{"conformer": "5", "shape": "C1-C2-C4-C5 -122°; C4-C5-C6-C7 -42°; C6-C7-C8-C9 174°; C8-C9-C10-C11 2°", "energy_above_the_lowest_kj_per_mol": 12.62}

CC(C)/C=C/C=C/C=C\c1ccco1

{"conformer": "1", "shape": "C1-C2-C4-C5 -3°; C4-C5-C6-C7 179°; C6-C7-C8-C9 179°; C8-C9-C10-C11 180°", "energy_above_the_lowest_kj_per_mol": 0.00}
{"conformer": "2", "shape": "C1-C2-C4-C5 -2°; C4-C5-C6-C7 180°; C6-C7-C8-C9 -175°; C8-C9-C10-C11 23°", "energy_above_the_lowest_kj_per_mol": 4.28}
{"conformer": "3", "shape": "C1-C2-C4-C5 -123°; C4-C5-C6-C7 -179°; C6-C7-C8-C9 -173°; C8-C9-C10-C11 24°", "energy_above_the_lowest_kj_per_mol": 4.31}
{"conformer": "4", "shape": "C1-C2-C4-C5 116°; C4-C5-C6-C7 -29°; C6-C7-C8-C9 180°; C8-C9-C10-C11 180°", "energy_above_the_lowest_kj_per_mol": 11.91}
{"conformer": "5", "shape": "C1-C2-C4-C5 -123°; C4-C5-C6-C7 28°; C6-C7-C8-C9 179°; C8-C9-C10-C11 -179°", "energy_above_the_lowest_kj_per_mol": 13.38}

CC(C)/C=C/C=C\C=C/c1ccco1

{"conformer": "1", "shape": "C1-C2-C4-C5 -119°; C4-C5-C6-C7 180°; C6-C7-C8-C9 -180°; C8-C9-C10-C11 180°", "energy_above_the_lowest_kj_per_mol": 0.00}
{"conformer": "2", "shape": "C1-C2-C4-C5 3°; C4-C5-C6-C7 -178°; C6-C7-C8-C9 180°; C8-C9-C10-C11 -180°", "energy_above_the_lowest_kj_per_mol": 1.08}
{"conformer": "3", "shape": "C1-C2-C4-C5 116°; C4-C5-C6-C7 178°; C6-C7-C8-C9 171°; C8-C9-C10-C11 -23°", "energy_above_the_lowest_kj_per_mol": 3.10}
{"conformer": "4", "shape": "C1-C2-C4-C5 -5°; C4-C5-C6-C7 178°; C6-C7-C8-C9 171°; C8-C9-C10-C11 -23°", "energy_above_the_lowest_kj_per_mol": 4.15}
{"conformer": "5", "shape": "C1-C2-C4-C5 -120°; C4-C5-C6-C7 -41°; C6-C7-C8-C9 171°; C8-C9-C10-C11 179°", "energy_above_the_lowest_kj_per_mol": 12.32}

CC(C)/C=C/C=C\C=C\c1ccco1

{"conformer": "1", "shape": "C1-C2-C4-C5 -122°; C4-C5-C6-C7 -179°; C6-C7-C8-C9 180°; C8-C9-C10-C11 -180°", "energy_above_the_lowest_kj_per_mol": 0.00}
{"conformer": "2", "shape": "C1-C2-C4-C5 4°; C4-C5-C6-C7 -179°; C6-C7-C8-C9 -180°; C8-C9-C10-C11 1°", "energy_above_the_lowest_kj_per_mol": 5.30}
{"conformer": "3", "shape": "C1-C2-C4-C5 119°; C4-C5-C6-C7 -41°; C6-C7-C8-C9 174°; C8-C9-C10-C11 180°", "energy_above_the_lowest_kj_per_mol": 11.44}
{"conformer": "4", "shape": "C1-C2-C4-C5 -1°; C4-C5-C6-C7 -42°; C6-C7-C8-C9 175°; C8-C9-C10-C11 180°", "energy_above_the_lowest_kj_per_mol": 13.64}
{"conformer": "5", "shape": "C1-C2-C4-C5 -1°; C4-C5-C6-C7 174°; C6-C7-C8-C9 -38°; C8-C9-C10-C11 178°", "energy_above_the_lowest_kj_per_mol": 14.36}